Conformers (computed, isolated molecules, atoms numbered as in the SMILES, hydrogens last, machine-learned potential, ±0.004 eV)

CNC(=O)NCC(C)(C)C:

conformer: shape, energy above the lowest (eV)
- 1: C1-N2-C3-O4 11°; N2-C3-N5-C6 -171°; C3-N5-C6-C7 95°; N5-C6-C7-C8 -61°, 0.000
- 2: C1-N2-C3-O4 12°; N2-C3-N5-C6 -171°; C3-N5-C6-C7 -108°; N5-C6-C7-C8 -61°, 0.006
- 3: C1-N2-C3-O4 164°; N2-C3-N5-C6 -173°; C3-N5-C6-C7 98°; N5-C6-C7-C8 -180°, 0.032
- 4: C1-N2-C3-O4 -164°; N2-C3-N5-C6 174°; C3-N5-C6-C7 106°; N5-C6-C7-C8 -61°, 0.036
- 5: C1-N2-C3-O4 -9°; N2-C3-N5-C6 21°; C3-N5-C6-C7 -114°; N5-C6-C7-C8 -59°, 0.055

CNC(=O)NCC(C)=O:

- 1: C1-N2-C3-O4 -12°; N2-C3-N5-C6 168°; C3-N5-C6-C7 -153°; N5-C6-C7-C8 -175°, 0.000
- 2: C1-N2-C3-O4 8°; N2-C3-N5-C6 -167°; C3-N5-C6-C7 76°; N5-C6-C7-C8 -162°, 0.030
- 3: C1-N2-C3-O4 174°; N2-C3-N5-C6 167°; C3-N5-C6-C7 -77°; N5-C6-C7-C8 165°, 0.066
- 4: C1-N2-C3-O4 -11°; N2-C3-N5-C6 174°; C3-N5-C6-C7 -87°; N5-C6-C7-C8 31°, 0.097
- 5: C1-N2-C3-O4 11°; N2-C3-N5-C6 -18°; C3-N5-C6-C7 -159°; N5-C6-C7-C8 -177°, 0.131

CNC(=O)NCCN:

- 1: C1-N2-C3-O4 8°; N2-C3-N5-C6 -25°; C3-N5-C6-C7 105°; N5-C6-C7-N8 -57°; C6-C7-N8-H18 77°; hydrogen bond N2-H···N8 2.16 Å, 0.000
- 2: C1-N2-C3-O4 -11°; N2-C3-N5-C6 165°; C3-N5-C6-C7 -86°; N5-C6-C7-N8 -59°; C6-C7-N8-H18 -78°, 0.013
- 3: C1-N2-C3-O4 -162°; N2-C3-N5-C6 168°; C3-N5-C6-C7 177°; N5-C6-C7-N8 56°; C6-C7-N8-H18 72°, 0.051
- 4: C1-N2-C3-O4 -11°; N2-C3-N5-C6 170°; C3-N5-C6-C7 103°; N5-C6-C7-N8 -58°; C6-C7-N8-H18 63°, 0.081
- 5: C1-N2-C3-O4 -10°; N2-C3-N5-C6 169°; C3-N5-C6-C7 -76°; N5-C6-C7-N8 178°; C6-C7-N8-H18 57°, 0.095

CNC(=O)NCCO:

- 1: C1-N2-C3-O4 7°; N2-C3-N5-C6 -178°; C3-N5-C6-C7 68°; N5-C6-C7-O8 -83°; C6-C7-O8-H18 37°; hydrogen bond O8-H···O4 1.86 Å, 0.000
- 2: C1-N2-C3-O4 168°; N2-C3-N5-C6 178°; C3-N5-C6-C7 71°; N5-C6-C7-O8 -82°; C6-C7-O8-H18 36°; hydrogen bond O8-H···O4 1.85 Å, 0.028
- 3: C1-N2-C3-O4 -10°; N2-C3-N5-C6 167°; C3-N5-C6-C7 -78°; N5-C6-C7-O8 -61°; C6-C7-O8-H18 168°, 0.028
- 4: C1-N2-C3-O4 11°; N2-C3-N5-C6 -168°; C3-N5-C6-C7 -87°; N5-C6-C7-O8 -60°; C6-C7-O8-H18 58°, 0.054
- 5: C1-N2-C3-O4 11°; N2-C3-N5-C6 -167°; C3-N5-C6-C7 -167°; N5-C6-C7-O8 -60°; C6-C7-O8-H18 176°, 0.054

CNC(=O)NCCc1ccccc1:

- 1: C1-N2-C3-O4 -12°; N2-C3-N5-C6 164°; C3-N5-C6-C7 -72°; N5-C6-C7-C8 -58°; C6-C7-C8-C9 89°, 0.000
- 2: C1-N2-C3-O4 167°; N2-C3-N5-C6 -164°; C3-N5-C6-C7 73°; N5-C6-C7-C8 56°; C6-C7-C8-C9 83°, 0.026
- 3: C1-N2-C3-O4 170°; N2-C3-N5-C6 -162°; C3-N5-C6-C7 72°; N5-C6-C7-C8 55°; C6-C7-C8-C9 -94°, 0.026
- 4: C1-N2-C3-O4 11°; N2-C3-N5-C6 -168°; C3-N5-C6-C7 -171°; N5-C6-C7-C8 -60°; C6-C7-C8-C9 -73°, 0.049
- 5: C1-N2-C3-O4 -11°; N2-C3-N5-C6 169°; C3-N5-C6-C7 -75°; N5-C6-C7-C8 176°; C6-C7-C8-C9 98°, 0.052

CNC(=O)NCF:

- 1: C1-N2-C3-O4 5°; N2-C3-N5-C6 -4°; C3-N5-C6-F7 72°, 0.000
- 2: C1-N2-C3-O4 -9°; N2-C3-N5-C6 166°; C3-N5-C6-F7 -82°, 0.009
- 3: C1-N2-C3-O4 8°; N2-C3-N5-C6 164°; C3-N5-C6-F7 -85°, 0.020
- 4: C1-N2-C3-O4 174°; N2-C3-N5-C6 168°; C3-N5-C6-F7 -85°, 0.060
- 5: C1-N2-C3-O4 147°; N2-C3-N5-C6 -31°; C3-N5-C6-F7 110°, 0.208